**Calculated isomers (gas phase, 298.15 K)**

C8H11F3O4 (±1 kJ/mol):

isomer: ΔH relative to the lowest isomer listed (kJ/mol)
- C[C@@H](COC(F)(F)F)OC(=O)C[C@H]1CO1: 0.0
- C[C@@H](COC(F)(F)F)OC(=O)C[C@@H]1CO1: 1.3

C5H7NO2S (±1.7 kJ/mol):

- C[C@@H]1C(=O)NC(=O)[C@H]1S: 0.0
- CS[C@@H]1CC(=O)NC1=O: 10.6
- CS[C@@H]1NC(=O)[C@H]1C=O: 170.0
- CS[C@@H]1C(=O)N[C@H]1C=O: 174.5
- C#CC[C@@H](NS)C(=O)O: 259.8

C12H15N (±2 kJ/mol):

- C=CCNc1cccc(C2CC2)c1: 0.0
- C#Cc1cccc(NCC(C)C)c1: 3.1
- C#CCNc1cccc(C(C)C)c1: 22.6

C17H19N3O2S (±1.4 kJ/mol):

- C[C@@H]1CCCN(C(=O)Oc2nscc2/N=C/c2ccccc2)C1: 0.0
- C[C@@H]1CCCN(C(=O)Oc2nscc2/N=C\c2ccccc2)C1: 30.1

C12H19ClN2O4 (±1.2 kJ/mol):

- CCO[C@@H]1CC[C@@H]2CN[C@@H](C(C)=O)[C@]2(/C(Cl)=N/O)O1: 0.0
- CCO[C@@H]1CC[C@@H]2CN[C@H](C(C)=O)[C@@]2(/C(Cl)=N/O)O1: 14.7
- CCO[C@@H]1CC[C@@H]2CN[C@@H](C(C)=O)[C@@]2(/C(Cl)=N/O)O1: 19.0
- CCO[C@@H]1CC[C@@H]2CN[C@@H](C(C)=O)[C@@]2(/C(Cl)=N\O)O1: 44.8

C10H10O (±0.9 kJ/mol):

- C#C[C@@H]1CC[C@@H](C#CC)C1=O: 0.0
- C#C[C@@H]1CC[C@H](C#CC)C1=O: 1.7